Calculated positions (Å), molecules relaxed and distorted. Atoms in the order of the SMILES, hydrogens last

CCCC(=O)/C=C(\O)CC(=O)O

5.864 eV higher:
24
positions
C -1.333 -3.293 -0.482
C -0.872 -3.112 1.045
C -0.769 -1.617 1.299
C 0.329 -0.773 0.567
O 1.177 -1.344 0.032
C 0.072 0.636 0.497
C 1.103 1.457 -0.013
O 2.021 0.929 -0.680
C 0.949 2.957 -0.102
C 0.348 3.395 -1.483
O -0.224 2.889 -2.114
O 0.864 4.874 -1.641
H -2.302 -3.035 -0.368
H -0.638 -2.888 -1.063
H -1.265 -4.406 -0.730
H -1.375 -3.613 1.759
H 0.351 -3.406 1.134
H -0.546 -1.476 2.351
H -1.765 -1.240 1.109
H -0.675 1.079 1.196
H 1.903 0.006 -0.653
H 0.268 3.232 0.738
H 1.918 3.310 0.205
H 0.425 4.974 -2.411

Relaxed:
24
positions
C -1.269 -3.356 -0.431
C -0.774 -3.066 0.979
C -0.800 -1.583 1.310
C 0.240 -0.769 0.579
O 1.180 -1.321 -0.006
C 0.114 0.674 0.611
C 1.018 1.460 -0.024
O 2.059 0.979 -0.687
C 0.946 2.950 -0.054
C 0.481 3.464 -1.396
O -0.109 2.830 -2.227
O 0.782 4.770 -1.537
H -2.293 -3.005 -0.562
H -0.643 -2.860 -1.171
H -1.252 -4.424 -0.641
H -1.395 -3.594 1.702
H 0.244 -3.437 1.097
H -0.625 -1.415 2.378
H -1.781 -1.150 1.097
H -0.718 1.129 1.127
H 1.993 -0.008 -0.612
H 0.248 3.317 0.698
H 1.926 3.373 0.163
H 0.430 5.039 -2.394

COc1cccc(/C=C\C2CC2)c1

Relaxed:
27
positions
C -2.263 -1.111 -1.960
O -1.161 -1.967 -2.185
C -0.110 -1.858 -1.326
C 0.969 -2.707 -1.578
C 2.070 -2.674 -0.741
C 2.114 -1.799 0.341
C 1.051 -0.933 0.585
C 1.110 -0.022 1.739
C 0.622 1.225 1.816
C -0.014 2.002 0.736
C -0.118 3.496 0.893
C -1.354 2.657 0.994
C -0.074 -0.977 -0.252
H -1.965 -0.061 -2.015
H -2.977 -1.327 -2.746
H -2.721 -1.303 -0.988
H 0.914 -3.383 -2.419
H 2.902 -3.338 -0.931
H 2.978 -1.781 0.992
H 1.622 -0.412 2.611
H 0.728 1.746 2.762
H 0.150 1.640 -0.268
H 0.275 3.923 1.805
H 0.016 4.102 0.010
H -2.061 2.688 0.178
H -1.788 2.514 1.971
H -0.916 -0.342 -0.025

0.472 eV higher:
27
positions
C -2.251 -1.108 -1.977
O -1.173 -1.933 -2.174
C -0.085 -1.821 -1.330
C 0.947 -2.724 -1.588
C 2.058 -2.663 -0.748
C 2.103 -1.757 0.337
C 1.083 -0.946 0.572
C 1.122 -0.011 1.729
C 0.637 1.194 1.808
C 0.005 2.001 0.777
C -0.080 3.470 0.909
C -1.359 2.705 0.996
C -0.086 -0.956 -0.275
H -1.954 -0.074 -2.036
H -2.987 -1.316 -2.772
H -2.724 -1.286 -1.001
H 0.881 -3.403 -2.422
H 2.870 -3.320 -0.944
H 2.982 -1.780 0.999
H 1.603 -0.395 2.586
H 0.709 1.756 2.781
H 0.121 1.634 -0.246
H 0.271 3.912 1.814
H -0.002 4.101 0.007
H -2.025 2.720 0.194
H -1.813 2.558 1.946
H -0.918 -0.348 -0.008

C=C/C=C(/CC#N)C(=O)c1ccc(OC)cc1

Relaxed:
30
positions
C 1.894 2.463 -2.165
C 0.836 1.810 -1.670
C -0.268 2.513 -1.038
C -1.367 1.966 -0.492
C -2.531 2.787 0.015
C -2.301 4.226 -0.052
N -2.094 5.362 -0.109
C -1.664 0.496 -0.460
O -2.759 0.120 -0.848
C -0.675 -0.460 0.088
C 0.401 -0.055 0.888
C 1.266 -0.987 1.425
C 1.080 -2.347 1.163
O 1.983 -3.182 1.724
C 1.812 -4.571 1.500
C 0.012 -2.766 0.365
C -0.859 -1.819 -0.156
H 1.964 3.541 -2.100
H 2.705 1.937 -2.645
H 0.786 0.733 -1.754
H -0.201 3.597 -1.059
H -2.757 2.522 1.050
H -3.417 2.535 -0.569
H 0.554 0.995 1.093
H 2.095 -0.691 2.052
H 1.880 -4.809 0.438
H 0.854 -4.915 1.891
H 2.620 -5.059 2.034
H -0.148 -3.811 0.152
H -1.699 -2.127 -0.762

0.249 eV higher:
30
positions
C 1.894 2.463 -2.165
C 0.836 1.810 -1.670
C -0.268 2.513 -1.038
C -1.367 1.966 -0.492
C -2.531 2.787 0.015
C -2.301 4.226 -0.052
N -2.094 5.362 -0.109
C -1.664 0.496 -0.460
O -2.759 0.120 -0.848
C -0.675 -0.460 0.088
C 0.401 -0.055 0.888
C 1.266 -0.987 1.425
C 1.080 -2.347 1.163
O 1.983 -3.182 1.724
C 1.876 -4.609 1.543
C 0.012 -2.766 0.365
C -0.859 -1.819 -0.156
H 1.964 3.541 -2.100
H 2.705 1.937 -2.645
H 0.786 0.733 -1.754
H -0.201 3.597 -1.059
H -2.757 2.522 1.050
H -3.417 2.535 -0.569
H 0.554 0.995 1.093
H 2.095 -0.691 2.052
H 1.880 -4.809 0.438
H 0.854 -4.915 1.891
H 2.620 -5.059 2.034
H -0.148 -3.811 0.152
H -1.699 -2.127 -0.762